Calculated geometry (gas phase, Å, at the energy minimum):

NCc1cc2cccc(CO)c2[nH]1, C10H12N2O

Rotational constants (GHz): 1.198, 0.649, 0.437

25
NCc1cc2cccc(CO)c2[nH]1 C10H12N2O
N -2.229 -2.407 1.540
C -1.284 -2.821 0.503
C -0.322 -1.718 0.218
C 1.012 -1.757 -0.087
C 1.427 -0.408 -0.336
C 2.642 0.195 -0.687
C 2.684 1.569 -0.842
C 1.536 2.357 -0.642
C 0.322 1.798 -0.278
C -0.893 2.631 0.005
O -2.078 2.105 -0.590
C 0.288 0.405 -0.148
N -0.759 -0.416 0.185
H -2.942 -3.111 1.668
H -1.750 -2.303 2.425
H -0.710 -3.721 0.741
H -1.865 -3.038 -0.396
H 1.620 -2.646 -0.133
H 3.530 -0.402 -0.839
H 3.610 2.050 -1.122
H 1.602 3.431 -0.766
H -0.717 3.661 -0.316
H -1.103 2.647 1.075
H -1.916 2.023 -1.532
H -1.705 -0.123 0.355

C=C(OCCC(=O)[N+](=O)[O-])c1cnc(C(N)=O)nn1, C9H9N5O5

Rotational constants (GHz): 0.773, 0.169, 0.152

28
C=C(OCCC(=O)[N+](=O)[O-])c1cnc(C(N)=O)nn1 C9H9N5O5
C -0.231 -2.480 -0.682
C -0.331 -1.185 -0.371
O -1.198 -0.642 0.530
C -2.058 -1.543 1.208
C -2.899 -0.695 2.144
C -2.034 0.205 2.974
O -1.999 1.383 3.012
N -1.052 -0.566 3.907
O -1.373 -1.713 4.192
O -0.069 0.031 4.284
C 0.510 -0.134 -0.977
C 0.428 1.210 -0.580
N 1.183 2.132 -1.148
C 2.005 1.678 -2.097
C 2.888 2.694 -2.797
N 3.715 2.148 -3.715
O 2.826 3.873 -2.532
N 2.125 0.412 -2.493
N 1.363 -0.511 -1.927
H 0.502 -2.772 -1.416
H -0.850 -3.237 -0.229
H -2.700 -2.063 0.495
H -1.470 -2.278 1.759
H -3.562 -0.043 1.580
H -3.481 -1.344 2.795
H -0.250 1.524 0.200
H 4.320 2.757 -4.232
H 3.693 1.160 -3.887

C=C[C@@H](N/C=C/C(F)F)[N+](=O)[O-], C6H8F2N2O2

Rotational constants (GHz): 1.579, 0.462, 0.402

20
C=C[C@@H](N/C=C/C(F)F)[N+](=O)[O-] C6H8F2N2O2
C -3.280 -0.253 -0.120
C -2.341 0.158 -0.966
C -0.881 0.217 -0.631
N -0.519 -0.533 0.499
C 0.770 -0.446 1.004
C 1.705 0.448 0.670
C 3.003 0.451 1.377
F 4.033 0.340 0.494
F 3.197 1.634 2.031
N -0.137 -0.269 -1.903
O 0.201 -1.436 -1.947
O 0.015 0.563 -2.781
H -3.044 -0.567 0.887
H -4.317 -0.260 -0.419
H -2.594 0.501 -1.960
H -0.544 1.248 -0.539
H -0.919 -1.457 0.525
H 0.980 -1.182 1.769
H 1.577 1.197 -0.099
H 3.096 -0.353 2.108

C=C[C@@H](N/C=C\C(F)F)[N+](=O)[O-], C6H8F2N2O2

Rotational constants (GHz): 1.587, 0.498, 0.437

20
C=C[C@@H](N/C=C\C(F)F)[N+](=O)[O-] C6H8F2N2O2
C -1.465 -2.372 0.830
C -0.484 -2.418 -0.065
C 0.073 -1.205 -0.748
N -0.301 0.012 -0.159
C -0.068 1.185 -0.857
C 0.085 2.424 -0.375
C 0.114 2.844 1.049
F -0.888 3.734 1.299
F -0.082 1.791 1.898
N 1.618 -1.401 -0.751
O 2.273 -0.762 0.048
O 2.048 -2.210 -1.556
H -1.833 -3.280 1.284
H -1.931 -1.440 1.118
H -0.038 -3.357 -0.364
H -0.159 -1.212 -1.812
H -0.172 0.065 0.838
H -0.047 1.051 -1.931
H 0.210 3.228 -1.084
H 1.047 3.322 1.343